Relaxed molecules: calculated positions (nm); atoms in the order of the SMILES, hydrogens last

**O=C(/C=C(\O)F)Cc1cccs1**

19
O=C(/C=C(\O)F)Cc1cccs1
O 0.0334 -0.0669 -0.2749
C -0.0046 -0.0383 -0.1599
C -0.0689 -0.1342 -0.0750
C -0.0868 -0.2590 -0.1259
O -0.0508 -0.2985 -0.2434
F -0.1451 -0.3533 -0.0558
C 0.0146 0.1037 -0.1105
C 0.0428 0.1160 0.0357
C -0.0420 0.1556 0.1353
C 0.0177 0.1513 0.2643
C 0.1471 0.1083 0.2600
S 0.1966 0.0731 0.0999
H -0.1005 -0.1105 0.0250
H -0.0083 -0.2155 -0.2845
H -0.0778 0.1576 -0.1328
H 0.0931 0.1482 -0.1713
H -0.1438 0.1868 0.1165
H -0.0325 0.1794 0.3556
H 0.2161 0.0963 0.3418

Double bonds: O1=C2, C3=C4
Aromatic bonds: C8:C9, C8:S12, C9:C10, C10:C11, C11:S12

**COCCOCc1ccc(OC)cc1**

30
COCCOCc1ccc(OC)cc1
C 0.0786 -0.0985 -0.3971
O 0.0482 -0.0289 -0.2785
C 0.0595 0.1110 -0.2967
C 0.0240 0.1831 -0.1687
O -0.1148 0.1903 -0.1434
C -0.1724 0.0712 -0.0902
C -0.1153 0.0332 0.0435
C -0.0405 -0.0827 0.0594
C 0.0140 -0.1178 0.1831
C -0.0060 -0.0343 0.2924
O 0.0427 -0.0579 0.4173
C 0.1165 -0.1770 0.4355
C -0.0804 0.0831 0.2778
C -0.1342 0.1158 0.1548
H 0.1807 -0.0773 -0.4303
H 0.0693 -0.2046 -0.3759
H 0.0096 -0.0716 -0.4775
H -0.0070 0.1441 -0.3773
H 0.1626 0.1364 -0.3247
H 0.0576 0.2863 -0.1772
H 0.0768 0.1365 -0.0850
H -0.1607 -0.0115 -0.1602
H -0.2784 0.0945 -0.0808
H -0.0230 -0.1462 -0.0264
H 0.0716 -0.2086 0.1918
H 0.0557 -0.2649 0.4131
H 0.1455 -0.1786 0.5400
H 0.2059 -0.1781 0.3729
H -0.0948 0.1462 0.3643
H -0.1914 0.2071 0.1439

Aromatic bonds: C7:C8, C7:C14, C8:C9, C9:C10, C10:C13, C13:C14

**Cc1ncccc1[Si](C)(C)C**

26
Cc1ncccc1[Si](C)(C)C
C 0.2252 -0.0163 -0.1016
C 0.1110 -0.1113 -0.0789
N 0.1323 -0.2355 -0.1242
C 0.0346 -0.3254 -0.1107
C -0.0878 -0.2970 -0.0524
C -0.1090 -0.1680 -0.0056
C -0.0093 -0.0706 -0.0175
Si -0.0417 0.1025 0.0489
C -0.0103 0.2327 -0.0815
C 0.0633 0.1354 0.2001
C -0.2214 0.1129 0.0992
H 0.3172 -0.0729 -0.1121
H 0.2361 0.0552 -0.0203
H 0.2096 0.0400 -0.1937
H 0.0561 -0.4246 -0.1486
H -0.1637 -0.3734 -0.0438
H -0.2038 -0.1432 0.0403
H 0.0956 0.2443 -0.1046
H -0.0476 0.3291 -0.0468
H -0.0624 0.2082 -0.1742
H 0.0431 0.2355 0.2388
H 0.1701 0.1288 0.1796
H 0.0401 0.0638 0.2791
H -0.2462 0.0420 0.1784
H -0.2883 0.0945 0.0151
H -0.2427 0.2130 0.1372

Aromatic bonds: C2:N3, C2:C7, N3:C4, C4:C5, C5:C6, C6:C7

**CC(=O)c1cc(-c2ccc([N+](=O)[O-])cc2)on1**

25
CC(=O)c1cc(-c2ccc([N+](=O)[O-])cc2)on1
C -0.0940 0.4372 0.2718
C -0.1610 0.3275 0.1950
O -0.2810 0.3201 0.1790
C -0.0743 0.2219 0.1356
C -0.1161 0.1100 0.0593
C 0.0003 0.0464 0.0299
C 0.0326 -0.0746 -0.0449
C -0.0702 -0.1494 -0.1031
C -0.0415 -0.2646 -0.1742
C 0.0910 -0.3035 -0.1864
N 0.1222 -0.4257 -0.2618
O 0.2399 -0.4567 -0.2729
O 0.0285 -0.4884 -0.3088
C 0.1950 -0.2316 -0.1300
C 0.1651 -0.1164 -0.0587
O 0.1040 0.1144 0.0840
N 0.0560 0.2253 0.1507
H -0.1690 0.5074 0.3066
H -0.0393 0.3951 0.3562
H -0.0207 0.4874 0.2088
H -0.2168 0.0840 0.0326
H -0.1728 -0.1174 -0.0928
H -0.1191 -0.3238 -0.2199
H 0.2966 -0.2656 -0.1422
H 0.2446 -0.0586 -0.0138

Double bonds: C2=O3, N11=O12
Aromatic bonds: C4:C5, C4:N17, C5:C6, C6:O16, C7:C8, C7:C15, C8:C9, C9:C10, C10:C14, C14:C15, O16:N17

**C[S@](=O)[C@H](F)CCl**

13
C[S@](=O)[C@H](F)CCl
C 0.0021 -0.1529 -0.1459
S -0.0418 -0.1104 0.0226
O -0.1879 -0.0859 0.0259
C 0.0325 0.0575 0.0171
F 0.1678 0.0439 -0.0024
C 0.0032 0.1262 0.1474
Cl 0.0523 0.2968 0.1409
H -0.0463 -0.0823 -0.2132
H -0.0354 -0.2533 -0.1634
H 0.1104 -0.1504 -0.1563
H -0.0114 0.1101 -0.0678
H 0.0582 0.0787 0.2282
H -0.1036 0.1220 0.1670

Double bond: S2=O3

**C=CC/C=C/C=N\[N+](=O)[O-]**

18
C=CC/C=C/C=N\[N+](=O)[O-]
C 0.2684 -0.0093 0.1076
C 0.1832 0.0752 0.0499
C 0.1514 0.0751 -0.0963
C 0.0096 0.0395 -0.1287
C -0.0808 -0.0056 -0.0407
C -0.2154 -0.0376 -0.0843
N -0.3135 -0.0804 -0.0138
N -0.2793 -0.0960 0.1246
O -0.2409 -0.2060 0.1581
O -0.2986 0.0003 0.1957
H 0.3206 -0.0845 0.0499
H 0.2881 -0.0053 0.2137
H 0.1321 0.1491 0.1105
H 0.1720 0.1736 -0.1391
H 0.2174 0.0053 -0.1487
H -0.0205 0.0511 -0.2324
H -0.0547 -0.0196 0.0634
H -0.2388 -0.0248 -0.1894

Double bonds: C1=C2, C4=C5, C6=N7, N8=O9